# Enthalpies of homolysis, computed (isolated molecules, 298.15 K, some bonds left out, from a machine-learned potential, ±2 kJ/mol)

## CC(=O)COCC(C)C

| bond | radicals formed | enthalpy of homolysis (kJ/mol) |
| --- | --- | --- |
| C-O | [CH2]C(C)=O + CC(C)C[O] | 329 |
| C-C | acetyl radical (C[C]=O) + [CH2]OCC(C)C | 331 |
| C-H | CC(=O)[CH]OCC(C)C + hydrogen atom ([H]) | 351 |
| C-C | methyl radical ([CH3]) + CC(C)COC[C]=O | 354 |
| C-O | CC(=O)C[O] + [CH2]C(C)C | 360 |
| C-C | [CH2]OCC(C)=O + isopropyl radical (C[CH]C) | 361 |
| C-C | C[CH]COCC(C)=O + methyl radical ([CH3]) | 376 |
| C-H | [CH2]C(=O)COCC(C)C + hydrogen atom ([H]) | 400 |
| C-H | CC(=O)CO[CH]C(C)C + hydrogen atom ([H]) | 402 |
| C-H | C[C](C)COCC(C)=O + hydrogen atom ([H]) | 410 |
| C-H | [CH2]C(C)COCC(C)=O + hydrogen atom ([H]) | 427 |

## CC(=O)COCC(N)=O

| bond | radicals formed | enthalpy of homolysis (kJ/mol) |
| --- | --- | --- |
| C-O | [CH2]C(C)=O + NC(=O)C[O] | 327 |
| C-C | acetyl radical (C[C]=O) + [CH2]OCC(N)=O | 332 |
| C-O | CC(=O)C[O] + [CH2]C(N)=O | 343 |
| C-C | [CH2]OCC(C)=O + N[C]=O | 356 |
| C-C | methyl radical ([CH3]) + NC(=O)COC[C]=O | 357 |
| C-H | CC(=O)[CH]OCC(N)=O + hydrogen atom ([H]) | 359 |
| C-H | CC(=O)CO[CH]C(N)=O + hydrogen atom ([H]) | 378 |
| C-H | [CH2]C(=O)COCC(N)=O + hydrogen atom ([H]) | 404 |
| C-N | CC(=O)COC[C]=O + amino radical ([NH2]) | 423 |
| N-H | CC(=O)COCC([NH])=O + hydrogen atom ([H]) | 486 |

## CC(=O)COCCO

| bond | radicals formed | enthalpy of homolysis (kJ/mol) |
| --- | --- | --- |
| C-O | [CH2]C(C)=O + [O]CCO | 331 |
| C-C | acetyl radical (C[C]=O) + [CH2]OCCO | 331 |
| C-C | methyl radical ([CH3]) + O=[C]COCCO | 355 |
| C-H | CC(=O)[CH]OCCO + hydrogen atom ([H]) | 356 |
| C-C | [CH2]OCC(C)=O + [CH2]O | 358 |
| C-O | CC(=O)C[O] + [CH2]CO | 363 |
| C-H | CC(=O)COC[CH]O + hydrogen atom ([H]) | 400 |
| C-H | CC(=O)CO[CH]CO + hydrogen atom ([H]) | 401 |
| C-H | [CH2]C(=O)COCCO + hydrogen atom ([H]) | 402 |
| C-O | [CH2]COCC(C)=O + hydroxyl radical ([OH]) | 402 |
| O-H | CC(=O)COCC[O] + hydrogen atom ([H]) | 449 |

## CC(=O)COCN(C)C

| bond | radicals formed | enthalpy of homolysis (kJ/mol) |
| --- | --- | --- |
| C-O | [CH2]C(C)=O + CN(C)C[O] | 327 |
| C-C | acetyl radical (C[C]=O) + [CH2]OCN(C)C | 330 |
| C-N | C[N]COCC(C)=O + methyl radical ([CH3]) | 334 |
| C-O | CC(=O)C[O] + [CH2]N(C)C | 339 |
| C-N | [CH2]OCC(C)=O + C[N]C | 339 |
| C-H | CC(=O)[CH]OCN(C)C + hydrogen atom ([H]) | 349 |
| C-C | methyl radical ([CH3]) + CN(C)COC[C]=O | 354 |
| C-H | [CH2]N(C)COCC(C)=O + hydrogen atom ([H]) | 392 |
| C-H | CC(=O)CO[CH]N(C)C + hydrogen atom ([H]) | 393 |
| C-H | [CH2]C(=O)COCN(C)C + hydrogen atom ([H]) | 400 |

## CC(=O)COCO

| bond | radicals formed | enthalpy of homolysis (kJ/mol) |
| --- | --- | --- |
| C-O | [CH2]C(C)=O + [O]CO | 327 |
| C-C | acetyl radical (C[C]=O) + [CH2]OCO | 336 |
| C-H | CC(=O)[CH]OCO + hydrogen atom ([H]) | 343 |
| C-C | methyl radical ([CH3]) + O=[C]COCO | 356 |
| C-O | CC(=O)C[O] + [CH2]O | 373 |
| C-H | CC(=O)CO[CH]O + hydrogen atom ([H]) | 399 |
| C-H | [CH2]C(=O)COCO + hydrogen atom ([H]) | 404 |
| C-O | [CH2]OCC(C)=O + hydroxyl radical ([OH]) | 413 |
| O-H | CC(=O)COC[O] + hydrogen atom ([H]) | 440 |

## CC(=O)COCS

| bond | radicals formed | enthalpy of homolysis (kJ/mol) |
| --- | --- | --- |
| C-S | [CH2]OCC(C)=O + sulfanyl radical ([SH]) | 304 |
| C-O | [CH2]C(C)=O + [O]CS | 328 |
| C-O | CC(=O)C[O] + [CH2]S | 332 |
| C-C | acetyl radical (C[C]=O) + [CH2]OCS | 333 |
| C-C | methyl radical ([CH3]) + O=[C]COCS | 353 |
| C-H | CC(=O)[CH]OCS + hydrogen atom ([H]) | 354 |
| S-H | CC(=O)COC[S] + hydrogen atom ([H]) | 365 |
| C-H | CC(=O)CO[CH]S + hydrogen atom ([H]) | 396 |
| C-H | [CH2]C(=O)COCS + hydrogen atom ([H]) | 401 |

## CC(=O)COCS(C)=O

| bond | radicals formed | enthalpy of homolysis (kJ/mol) |
| --- | --- | --- |
| C-S | [CH2]OCC(C)=O + C[S]=O | 213 |
| C-S | CC(=O)COC[S]=O + methyl radical ([CH3]) | 236 |
| C-C | acetyl radical (C[C]=O) + [CH2]OCS(C)=O | 339 |
| C-O | CC(=O)C[O] + [CH2]S(C)=O | 353 |
| C-C | methyl radical ([CH3]) + CS(=O)COC[C]=O | 357 |
| C-H | CC(=O)[CH]OCS(C)=O + hydrogen atom ([H]) | 365 |
| C-H | CC(=O)CO[CH]S(C)=O + hydrogen atom ([H]) | 400 |
| C-H | [CH2]C(=O)COCS(C)=O + hydrogen atom ([H]) | 409 |
| C-H | [CH2]S(=O)COCC(C)=O + hydrogen atom ([H]) | 427 |

## CC(=O)NCOCBr

| bond | radicals formed | enthalpy of homolysis (kJ/mol) |
| --- | --- | --- |
| C-Br | [CH2]OCNC(C)=O + bromine atom ([Br]) | 296 |
| C-O | [CH2]NC(C)=O + [O]CBr | 347 |
| C-O | CC(=O)NC[O] + [CH2]Br | 366 |
| C-C | methyl radical ([CH3]) + O=[C]NCOCBr | 375 |
| C-N | acetyl radical (C[C]=O) + [NH]COCBr | 402 |
| C-H | CC(=O)N[CH]OCBr + hydrogen atom ([H]) | 406 |
| C-N | CC([NH])=O + [CH2]OCBr | 408 |
| C-H | CC(=O)NCO[CH]Br + hydrogen atom ([H]) | 413 |
| C-H | [CH2]C(=O)NCOCBr + hydrogen atom ([H]) | 422 |
| N-H | CC(=O)[N]COCBr + hydrogen atom ([H]) | 456 |